**Effects of one substituent (computed, isolated molecules, 298.15 K, from a machine-learned potential, ±0.5 kcal/mol)**

Bond dissociation enthalpy:

substituent: molecule | product | bond dissociation enthalpy (kcal/mol)
trimethylsilyl: C[Si](C)(C)c1cccc(P(C)(C)=O)c1 | C[Si](C)(C)c1cc[c]c(P(C)(C)=O)c1 + [H] | 111.1
methoxymethyl: COCc1cccc(P(C)(C)=O)c1 | COCc1cc[c]c(P(C)(C)=O)c1 + [H] | 111.7
ethyl: CCc1cccc(P(C)(C)=O)c1 | CCc1cc[c]c(P(C)(C)=O)c1 + [H] | 111.7
aminomethyl: CP(C)(=O)c1cccc(CN)c1 | CP(C)(=O)c1[c]ccc(CN)c1 + [H] | 111.7
chloromethyl: CP(C)(=O)c1cccc(CCl)c1 | CP(C)(=O)c1[c]ccc(CCl)c1 + [H] | 111.7
isopropyl: CC(C)c1cccc(P(C)(C)=O)c1 | CC(C)c1cc[c]c(P(C)(C)=O)c1 + [H] | 111.7
methyl: Cc1cccc(P(C)(C)=O)c1 | Cc1cc[c]c(P(C)(C)=O)c1 + [H] | 111.8
2-hydroxyethyl: CP(C)(=O)c1cccc(CCO)c1 | CP(C)(=O)c1[c]ccc(CCO)c1 + [H] | 111.8
4-methoxyphenyl: COc1ccc(-c2cccc(P(C)(C)=O)c2)cc1 | COc1ccc(-c2cc[c]c(P(C)(C)=O)c2)cc1 + [H] | 111.8
4-chlorophenyl: CP(C)(=O)c1cccc(-c2ccc(Cl)cc2)c1 | CP(C)(=O)c1[c]ccc(-c2ccc(Cl)cc2)c1 + [H] | 111.9
fluoromethyl: CP(C)(=O)c1cccc(CF)c1 | CP(C)(=O)c1[c]ccc(CF)c1 + [H] | 111.9
formyl: CP(C)(=O)c1cccc(C=O)c1 | CP(C)(=O)c1[c]ccc(C=O)c1 + [H] | 111.9
4-cyanophenyl: CP(C)(=O)c1cccc(-c2ccc(C#N)cc2)c1 | CP(C)(=O)c1[c]ccc(-c2ccc(C#N)cc2)c1 + [H] | 111.9
cyclopropyl: CP(C)(=O)c1cccc(C2CC2)c1 | CP(C)(=O)c1[c]ccc(C2CC2)c1 + [H] | 111.9
propynyl: CC#Cc1cccc(P(C)(C)=O)c1 | CC#Cc1cc[c]c(P(C)(C)=O)c1 + [H] | 112.0
difluoromethyl: CP(C)(=O)c1cccc(C(F)F)c1 | CP(C)(=O)c1[c]ccc(C(F)F)c1 + [H] | 112.1
trifluoromethyl: CP(C)(=O)c1cccc(C(F)(F)F)c1 | CP(C)(=O)c1[c]ccc(C(F)(F)F)c1 + [H] | 112.3
methoxy: COc1cccc(P(C)(C)=O)c1 | COc1cc[c]c(P(C)(C)=O)c1 + [H] | 112.5
methylsulfonyl: CP(C)(=O)c1cccc(S(C)(=O)=O)c1 | CP(C)(=O)c1[c]ccc(S(C)(=O)=O)c1 + [H] | 112.7
dimethylamino: CN(C)c1cccc(P(C)(C)=O)c1 | CN(C)c1cc[c]c(P(C)(C)=O)c1 + [H] | 112.7

substituent: molecule | product | bond dissociation enthalpy (kcal/mol)
hydroxymethyl: OCPCCF | OCP[CH]CF + [H] | 95.0
2-hydroxyethyl: OCCPCCF | OCCP[CH]CF + [H] | 95.0
dihydroxyboryl: OB(O)PCCF | OB(O)P[CH]CF + [H] | 95.2
4-methoxyphenyl: COc1ccc(PCCF)cc1 | COc1ccc(P[CH]CF)cc1 + [H] | 96.7
2-furyl: FCCPc1ccco1 | FC[CH]Pc1ccco1 + [H] | 97.6
4-pyridyl: FCCPc1ccncc1 | FC[CH]Pc1ccncc1 + [H] | 97.7
H: FCCP | FC[CH]P + [H] | 97.9
carboxy: O=C(O)PCCF | O=C(O)P[CH]CF + [H] | 97.9
cyanomethyl: N#CCPCCF | N#CCP[CH]CF + [H] | 98.6

Deprotonation enthalpy:

substituent: molecule | product | deprotonation enthalpy (kcal/mol)
carboxy: O=C(O)C(Nc1cccs1)C(=O)O | O=C(O)[C-](Nc1cccs1)C(=O)O | 325.3
cyano: N#CC(Nc1cccs1)C(=O)O | N#C[C-](Nc1cccs1)C(=O)O | 329.2
carbamoyl: NC(=O)C(Nc1cccs1)C(=O)O | NC(=O)[C-](Nc1cccs1)C(=O)O | 333.3
dihydroxyboryl: O=C(O)C(Nc1cccs1)B(O)O | O=C(O)[C-](Nc1cccs1)B(O)O | 334.5
methylthio: CSC(Nc1cccs1)C(=O)O | CS[C-](Nc1cccs1)C(=O)O | 349.6
H: O=C(O)CNc1cccs1 | O=C(O)[CH-]Nc1cccs1 | 357.7